**Conformers, calculated (isolated molecules, atoms numbered as in the SMILES, hydrogens last, ±0.1 kcal/mol)**

CC(=O)[C@@H]1CCC[C@H](C(=O)O)[C@@H]1Cc1ccnnc1Br

| conformer | shape | relative energy (kcal/mol) |
| --- | --- | --- |
| 1 | C1-C2-C4-C5 -170°; C7-C8-C9-O10 -28°; C8-C9-O11-H32 177°; C8-C12-C13-C14 162°; C12-C13-C14-C15 106°; C2 on C4 equatorial; C9 on C8 equatorial; C13 on C12 axial | 0.00 |
| 2 | C1-C2-C4-C5 -49°; C7-C8-C9-O10 -14°; C8-C9-O11-H32 178°; C8-C12-C13-C14 71°; C12-C13-C14-C15 -101°; C2 on C4 axial; C9 on C8 axial; C13 on C12 equatorial | 0.77 |
| 3 | C1-C2-C4-C5 -43°; C7-C8-C9-O10 -17°; C8-C9-O11-H32 178°; C8-C12-C13-C14 178°; C12-C13-C14-C15 103°; C2 on C4 axial; C9 on C8 axial; C13 on C12 equatorial | 1.02 |
| 4 | C1-C2-C4-C5 -169°; C7-C8-C9-O10 150°; C8-C9-O11-H32 -179°; C8-C12-C13-C14 158°; C12-C13-C14-C15 106°; C2 on C4 equatorial; C9 on C8 equatorial; C13 on C12 axial | 1.03 |
| 5 | C1-C2-C4-C5 9°; C7-C8-C9-O10 1°; C8-C9-O11-H32 -180°; C8-C12-C13-C14 66°; C12-C13-C14-C15 -105°; C2 on C4 equatorial; C9 on C8 equatorial; C13 on C12 axial | 2.19 |

N#C[C@@H]1CCC(=O)[C@H]([N+](=O)[O-])C1

| conformer | shape | relative energy (kcal/mol) |
| --- | --- | --- |
| 1 | C6-C8-N9-O10 90° | 0.00 |
| 2 | C6-C8-N9-O10 9° | 0.87 |
| 3 | C6-C8-N9-O10 97° | 3.56 |

O/N=C/CNc1ccc2c(c1)CCCC2

| conformer | shape | relative energy (kcal/mol) |
| --- | --- | --- |
| 1 | H16-O1-N2-C3 179°; N2-C3-C4-N5 7°; C3-C4-N5-C6 -162°; C4-N5-C6-C7 163° | 0.00 |
| 2 | H16-O1-N2-C3 -178°; N2-C3-C4-N5 -8°; C3-C4-N5-C6 163°; C4-N5-C6-C7 20° | 0.17 |
| 3 | H16-O1-N2-C3 179°; N2-C3-C4-N5 8°; C3-C4-N5-C6 -164°; C4-N5-C6-C7 -18° | 0.18 |
| 4 | H16-O1-N2-C3 -180°; N2-C3-C4-N5 119°; C3-C4-N5-C6 179°; C4-N5-C6-C7 165° | 0.50 |
| 5 | H16-O1-N2-C3 179°; N2-C3-C4-N5 129°; C3-C4-N5-C6 -85°; C4-N5-C6-C7 18° | 0.56 |

COP(=O)(OC)Oc1ccc(C=O)cc1

| conformer | shape | relative energy (kcal/mol) |
| --- | --- | --- |
| 1 | C1-O2-P3-O4 41°; O2-P3-O5-C6 168°; O2-P3-O7-C8 -71°; P3-O7-C8-C9 150°; C10-C11-C12-O13 0° | 0.00 |
| 2 | C1-O2-P3-O4 -179°; O2-P3-O5-C6 175°; O2-P3-O7-C8 -74°; P3-O7-C8-C9 171°; C10-C11-C12-O13 0° | 0.41 |
| 3 | C1-O2-P3-O4 33°; O2-P3-O5-C6 -53°; O2-P3-O7-C8 -66°; P3-O7-C8-C9 134°; C10-C11-C12-O13 0° | 0.63 |
| 4 | C1-O2-P3-O4 21°; O2-P3-O5-C6 51°; O2-P3-O7-C8 65°; P3-O7-C8-C9 -123°; C10-C11-C12-O13 0° | 0.96 |
| 5 | C1-O2-P3-O4 42°; O2-P3-O5-C6 -82°; O2-P3-O7-C8 -46°; P3-O7-C8-C9 170°; C10-C11-C12-O13 -179° | 1.33 |

C=CCCN(C=O)CSC

| conformer | shape | relative energy (kcal/mol) |
| --- | --- | --- |
| 1 | C1-C2-C3-C4 113°; C2-C3-C4-N5 -64°; C3-C4-N5-C6 -82°; C4-N5-C6-O7 1°; C4-N5-C8-S9 68° | 0.00 |
| 2 | C1-C2-C3-C4 116°; C2-C3-C4-N5 176°; C3-C4-N5-C6 -76°; C4-N5-C6-O7 -1°; C4-N5-C8-S9 -66° | 0.58 |
| 3 | C1-C2-C3-C4 -13°; C2-C3-C4-N5 -61°; C3-C4-N5-C6 129°; C4-N5-C6-O7 -3°; C4-N5-C8-S9 -61° | 0.67 |
| 4 | C1-C2-C3-C4 -116°; C2-C3-C4-N5 -178°; C3-C4-N5-C6 90°; C4-N5-C6-O7 0°; C4-N5-C8-S9 -71° | 0.68 |
| 5 | C1-C2-C3-C4 113°; C2-C3-C4-N5 58°; C3-C4-N5-C6 82°; C4-N5-C6-O7 -2°; C4-N5-C8-S9 -68° | 0.77 |

CC#C[C@@H]1C=C1C(=O)O

| conformer | shape | relative energy (kcal/mol) |
| --- | --- | --- |
| 1 | C5-C6-C7-O8 8°; C6-C7-O9-H15 180° | 0.00 |
| 2 | C5-C6-C7-O8 -174°; C6-C7-O9-H15 180° | 0.06 |
| 3 | C5-C6-C7-O8 48°; C6-C7-O9-H15 2° | 2.02 |
| 4 | C5-C6-C7-O8 -179°; C6-C7-O9-H15 -1° | 3.74 |